# Effects of one substituent (calculated, gas phase, 298.15 K, ±2 kJ/mol)

## Bond dissociation enthalpy

{"substituent": "H", "molecule": "C=CC(OC(C)=O)C1CCC1", "product": "[CH]=CC(OC(C)=O)C1CCC1 + [H]", "bond_dissociation_enthalpy_kj_per_mol": 466.7}
{"substituent": "phenoxy", "molecule": "C=CC(OC(=O)COc1ccccc1)C1CCC1", "product": "[CH]=CC(OC(=O)COc1ccccc1)C1CCC1 + [H]", "bond_dissociation_enthalpy_kj_per_mol": 466.9}
{"substituent": "ethyl", "molecule": "C=CC(OC(=O)CCC)C1CCC1", "product": "[CH]=CC(OC(=O)CCC)C1CCC1 + [H]", "bond_dissociation_enthalpy_kj_per_mol": 467.2}
{"substituent": "cyanomethyl", "molecule": "C=CC(OC(=O)CCC#N)C1CCC1", "product": "[CH]=CC(OC(=O)CCC#N)C1CCC1 + [H]", "bond_dissociation_enthalpy_kj_per_mol": 467.4}
{"substituent": "benzyl", "molecule": "C=CC(OC(=O)CCc1ccccc1)C1CCC1", "product": "[CH]=CC(OC(=O)CCc1ccccc1)C1CCC1 + [H]", "bond_dissociation_enthalpy_kj_per_mol": 467.4}
{"substituent": "4-methylphenyl", "molecule": "C=CC(OC(=O)Cc1ccc(C)cc1)C1CCC1", "product": "[CH]=CC(OC(=O)Cc1ccc(C)cc1)C1CCC1 + [H]", "bond_dissociation_enthalpy_kj_per_mol": 467.8}
{"substituent": "acetyl", "molecule": "C=CC(OC(=O)CC(C)=O)C1CCC1", "product": "[CH]=CC(OC(=O)CC(C)=O)C1CCC1 + [H]", "bond_dissociation_enthalpy_kj_per_mol": 468.1}
{"substituent": "nitro", "molecule": "C=CC(OC(=O)C[N+](=O)[O-])C1CCC1", "product": "[CH]=CC(OC(=O)C[N+](=O)[O-])C1CCC1 + [H]", "bond_dissociation_enthalpy_kj_per_mol": 468.5}

## Deprotonation enthalpy

{"substituent": "nitro", "molecule": "COC(=O)COC[N+](=O)[O-]", "product": "COC(=O)CO[CH-][N+](=O)[O-]", "deprotonation_enthalpy_kj_per_mol": 1480.2}
{"substituent": "formyl", "molecule": "COC(=O)COCC=O", "product": "COC(=O)CO[CH-]C=O", "deprotonation_enthalpy_kj_per_mol": 1495.8}
{"substituent": "acetyl", "molecule": "COC(=O)COCC(C)=O", "product": "COC(=O)CO[CH-]C(C)=O", "deprotonation_enthalpy_kj_per_mol": 1499.5}
{"substituent": "carboxy", "molecule": "COC(=O)COCC(=O)O", "product": "COC(=O)CO[CH-]C(=O)O", "deprotonation_enthalpy_kj_per_mol": 1525.1}
{"substituent": "methylsulfonyl", "molecule": "COC(=O)COCS(C)(=O)=O", "product": "COC(=O)CO[CH-]S(C)(=O)=O", "deprotonation_enthalpy_kj_per_mol": 1528.1}
{"substituent": "cyano", "molecule": "COC(=O)COCC#N", "product": "COC(=O)CO[CH-]C#N", "deprotonation_enthalpy_kj_per_mol": 1542.9}
{"substituent": "carbamoyl", "molecule": "COC(=O)COCC(N)=O", "product": "COC(=O)CO[CH-]C(N)=O", "deprotonation_enthalpy_kj_per_mol": 1560.7}

## Proton affinity

{"substituent": "nitro", "molecule": "O=C1CC(=O)N([N+](=O)[O-])C(=O)N1", "product": "O=C1CC(=[OH+])NC(=O)N1[N+](=O)[O-]", "proton_affinity_kj_per_mol": 757.8}
{"substituent": "bromo", "molecule": "O=C1CC(=O)N(Br)C(=O)N1", "product": "O=C1CC(=[OH+])NC(=O)N1Br", "proton_affinity_kj_per_mol": 785.0}
{"substituent": "methylsulfonyl", "molecule": "CS(=O)(=O)N1C(=O)CC(=O)NC1=O", "product": "CS(=O)(=O)N1C(=O)CC(=[OH+])NC1=O", "proton_affinity_kj_per_mol": 786.1}
{"substituent": "carbamoyl", "molecule": "NC(=O)N1C(=O)CC(=O)NC1=O", "product": "NC(=O)N1C(=O)CC(=[OH+])NC1=O", "proton_affinity_kj_per_mol": 788.9}
{"substituent": "oxiranyl", "molecule": "O=C1CC(=O)N(C2CO2)C(=O)N1", "product": "O=C1CC(=[OH+])NC(=O)N1C1CO1", "proton_affinity_kj_per_mol": 795.7}
{"substituent": "phenyl", "molecule": "O=C1CC(=O)N(c2ccccc2)C(=O)N1", "product": "O=C1CC(=[OH+])NC(=O)N1c1ccccc1", "proton_affinity_kj_per_mol": 810.7}
{"substituent": "dimethylphosphino", "molecule": "CP(C)N1C(=O)CC(=O)NC1=O", "product": "CP(C)N1C(=O)CC(=[OH+])NC1=O", "proton_affinity_kj_per_mol": 810.9}
{"substituent": "2-oxopropyl", "molecule": "CC(=O)CN1C(=O)CC(=O)NC1=O", "product": "CC(=O)CN1C(=O)CC(=[OH+])NC1=O", "proton_affinity_kj_per_mol": 812.2}